Relaxed molecules, computed positions (Å). Atoms in no particular order

atom x y z
H1 1.331 -1.304 -1.963
H2 1.671 0.760 1.887
C3 0.889 -0.694 -1.187
H4 -2.952 -0.271 -0.638
H5 -1.362 1.587 -0.785
C6 -0.134 0.996 0.839
N7 4.124 0.371 -0.590
C8 3.066 -0.002 -0.311
H9 -2.829 0.644 0.870
C10 -1.026 0.656 -0.314
O11 -2.026 -1.268 0.837
H12 -0.528 1.685 1.578
H13 -1.389 -1.103 1.538
C14 1.719 -0.476 0.050
H15 1.869 -1.440 0.549
C16 1.081 0.483 1.023
C17 -0.330 -0.185 -1.337
C18 -2.296 -0.038 0.200
H19 -0.881 -0.403 -2.244

SMILES: N#C[C@@H]1C=C[C@@H](CO)C=C1

atom x y z
O1 -2.969 1.709 -0.845
N2 1.931 -0.953 -0.108
H3 -1.205 2.669 -0.678
C4 -1.208 0.754 0.452
C5 -1.841 1.804 -0.437
C6 2.209 -2.187 -0.160
O7 1.023 1.490 -0.054
O8 0.570 -0.738 0.131
H9 -1.276 1.115 1.481
Br10 1.022 -3.627 0.034
C11 0.256 0.599 0.146
H12 3.240 -2.455 -0.336
H13 -1.751 -0.183 0.374

SMILES: O=CCC(=O)O/N=C\Br

atom x y z
N1 0.896 -1.763 2.466
C2 -2.573 -0.176 0.254
O3 2.783 0.412 -1.062
H4 0.187 0.810 -2.152
C5 -1.353 0.224 0.790
H6 -2.050 0.080 -2.932
H7 3.003 -1.914 0.213
C8 2.291 -1.180 0.550
N9 1.549 -1.507 1.580
H10 1.027 1.041 1.532
C11 -0.325 0.595 -0.070
H12 -3.384 -0.467 0.909
C13 2.110 0.107 -0.095
H14 1.266 2.027 0.082
C15 1.026 1.029 0.442
H16 -1.216 0.247 1.863
N17 -2.826 -0.230 -1.054
C18 -1.832 0.127 -1.873
C19 -0.580 0.540 -1.439

SMILES: [N-]=[N+]=CC(=O)Cc1ccncc1

atom x y z
H1 -0.788 2.660 -0.220
C2 0.562 -0.506 2.306
H3 0.222 2.414 -2.480
H4 0.561 0.121 3.199
C5 -1.510 0.476 -1.935
H6 -2.204 1.316 -1.894
S7 -1.522 1.115 1.359
C8 2.075 -2.490 2.086
H9 -0.243 -0.453 -3.459
C10 0.405 1.343 -2.392
C11 -0.248 0.785 -1.103
C12 1.023 -1.890 2.641
H13 1.258 -0.058 1.594
H14 0.249 -0.147 -0.824
H15 2.683 -1.980 1.348
H16 1.462 1.146 -2.559
C17 -0.368 1.700 0.091
H18 2.360 -3.497 2.356
C19 -0.629 0.532 -3.204
H20 -0.887 -1.143 0.830
H21 -1.547 -0.947 2.444
H22 0.436 -2.431 3.377
C23 -0.848 -0.520 1.723
H24 -1.050 0.991 -4.095
H25 0.607 1.901 0.536
H26 -2.055 -0.441 -1.720

SMILES: C=CCCSCC1CCC1

atom x y z
H1 2.165 2.445 -1.350
H2 0.289 -3.380 1.482
C3 1.181 2.144 -1.045
H4 -0.092 3.881 -0.811
C5 0.041 2.815 -0.769
Cl6 0.167 -0.532 2.308
H7 -1.952 1.987 -0.112
C8 0.138 -1.548 0.718
H9 -1.765 -0.758 0.119
N10 -0.381 -2.837 0.954
H11 -0.731 -1.352 -1.185
C12 -0.744 -0.772 -0.260
C13 -0.931 1.825 -0.411
O14 1.430 -1.704 0.294
C15 -0.311 0.625 -0.500
O16 0.988 0.800 -0.896
H17 1.754 -0.848 -0.011
H18 -1.247 -2.792 1.471

SMILES: N[C@](O)(Cl)Cc1ccco1

atom x y z
C1 -0.885 0.010 0.027
H2 2.893 -0.259 -0.870
N3 0.545 -0.058 -0.225
H4 -3.973 -1.858 2.989
O5 0.077 0.806 -2.285
H6 1.352 1.709 -3.670
H7 -3.301 -0.905 0.790
C8 3.488 2.724 -1.874
H9 0.804 0.062 -4.087
H10 -0.330 1.421 -4.154
C11 -1.252 -0.604 1.355
C12 0.522 1.008 -3.626
H13 -1.206 1.056 0.010
C14 -2.958 -1.539 2.804
C15 -2.004 -1.667 3.797
C16 -2.568 -1.005 1.581
H17 -1.442 -0.488 -0.771
H18 0.022 -1.407 4.410
H19 3.916 3.694 -1.937
C20 3.011 1.622 -1.790
C21 2.421 0.288 -1.682
C22 -0.690 -1.284 3.609
F23 -2.369 -2.187 4.984
C24 0.946 0.329 -1.360
H25 2.599 -0.264 -2.606
C26 -0.320 -0.750 2.378
H27 0.703 -0.454 2.201

SMILES: C#CC/C(=N/Cc1ccc(F)cc1)OC

atom x y z
C1 1.156 -0.194 0.088
H2 2.557 -0.240 -1.569
H3 -0.099 -0.651 1.815
H4 0.569 1.119 -1.514
H5 -2.934 -0.768 -0.578
O6 -2.769 1.018 1.399
H7 1.519 -1.661 -1.466
H8 -1.033 2.426 -0.424
C9 0.085 0.602 -0.686
C10 -0.733 1.564 0.185
H11 -0.014 -1.949 0.609
C12 -0.979 -0.329 -1.251
H13 1.737 0.551 0.631
C14 0.553 -1.158 1.105
H15 -0.780 2.189 1.993
N16 -2.134 -0.164 -0.488
H17 2.852 -1.456 -0.325
H18 1.349 -1.637 1.673
C19 2.074 -0.932 -0.879
O20 -0.877 -1.114 -2.157
O21 -0.088 1.985 1.353
C22 -2.012 0.800 0.485

SMILES: CC(C)[C@H]1C(=O)NC(=O)[C@H]1O

atom x y z
H1 -1.596 -1.086 -3.283
C2 -0.360 1.372 -0.992
H3 0.195 -1.397 1.976
C4 -3.156 1.023 1.715
H5 3.065 -1.114 -1.940
C6 -1.791 1.112 1.086
O7 -1.390 -0.351 -2.701
H8 -2.112 2.520 -0.448
H9 2.078 -2.549 -1.665
C10 -1.749 1.490 -0.375
H11 -0.394 1.778 -2.004
H12 0.343 1.962 -0.407
H13 0.229 -2.718 0.797
C14 0.129 -0.054 -1.070
O15 -0.780 0.889 1.720
H16 -3.754 1.898 1.463
H17 1.846 1.169 1.450
N18 -0.354 -0.904 -1.901
C19 2.479 0.609 0.763
H20 3.329 0.216 1.324
H21 -3.065 0.924 2.792
C22 0.825 -1.937 1.270
Si23 1.528 -0.792 -0.019
H24 1.630 -2.420 1.827
C25 2.639 -1.757 -1.168
H26 -2.469 0.878 -0.920
H27 -3.673 0.152 1.311
H28 2.870 1.296 0.011
H29 3.461 -2.213 -0.615

SMILES: CC(=O)CC/C(=N\O)[Si](C)(C)C